# Calculated proton affinities (gas phase, 298.15 K, from a machine-learned potential, ±2 kJ/mol)

## OB(O)C(Cl)Cl

ion formed,atom,proton affinity (kJ/mol)
OB([OH2+])C(Cl)Cl,O,722.1

## Clc1ccc2ccc(C3CC3)nc2c1

ion formed,atom,proton affinity (kJ/mol)
Clc1ccc2ccc(C3CC3)[nH+]c2c1,N,959.7

## CN(C)C1COC(=O)C1CCO

ion formed,atom,proton affinity (kJ/mol)
C[NH+](C)C1COC(=O)C1CCO,N,955.9
CN(C)C1COC(=[OH+])C1CCO,O,898.7
CN(C)C1C[OH+]C(=O)C1CCO,O,804.6

## O=C(O)CS(=O)(=O)NCF

ion formed,atom,proton affinity (kJ/mol)
O=S(=O)(CC(O)=[OH+])NCF,O,805.6
O=C(O)CS(=O)(=[OH+])NCF,O,797.0

## C1CCC2NCC2C1

ion formed,atom,proton affinity (kJ/mol)
C1CCC2[NH2+]CC2C1,N,962.8